Bond dissociation enthalpy by substituent (computed, gas phase, 298.15 K, from a machine-learned potential, ±2 kJ/mol)

| substituent | molecule | product | bond dissociation enthalpy (kJ/mol) |
| --- | --- | --- | --- |
| acetyl | CC(=O)c1cnc(O)nc1 | CC(=O)c1[c]nc(O)nc1 + [H] | 444 |
| benzyl | Oc1ncc(Cc2ccccc2)cn1 | Oc1n[c]c(Cc2ccccc2)cn1 + [H] | 447 |
| phenyl | Oc1ncc(-c2ccccc2)cn1 | Oc1n[c]c(-c2ccccc2)cn1 + [H] | 449 |
| aminomethyl | NCc1cnc(O)nc1 | NCc1[c]nc(O)nc1 + [H] | 449 |
| chloro | Oc1ncc(Cl)cn1 | Oc1n[c]c(Cl)cn1 + [H] | 453 |
| isopropyl | CC(C)c1cnc(O)nc1 | CC(C)c1[c]nc(O)nc1 + [H] | 443 |
| hydroxymethyl | OCc1cnc(O)nc1 | OCc1[c]nc(O)nc1 + [H] | 447 |
| bromo | Oc1ncc(Br)cn1 | Oc1n[c]c(Br)cn1 + [H] | 453 |
| H | Oc1ncccn1 | Oc1n[c]ccn1 + [H] | 448 |
| methyl | Cc1cnc(O)nc1 | Cc1[c]nc(O)nc1 + [H] | 445 |
| ethynyl | C#Cc1cnc(O)nc1 | C#Cc1[c]nc(O)nc1 + [H] | 452 |
| methylthio | CSc1cnc(O)nc1 | CSc1[c]nc(O)nc1 + [H] | 447 |